# Electron affinities of radicals (calculated, gas phase, 298.15 K, machine-learned potential, ±0.019 eV)

radical,anion,electron affinity (eV)
CN(C)N(Oc1ccccc1)C([O])=O,CN(C)N(Oc1ccccc1)C(=O)[O-],3.857
CN(C)[N]C(=O)O,CN(C)[N-]C(=O)O,1.917
CN(C)NC([O])=O,CN(C)NC(=O)[O-],3.504